## Computed geometry and vibrations (gas phase, Å, at the energy minimum)

### CC(C)(C)[C@H](Br)CCc1ccc([N+](=O)[O-])cc1, C13H18BrNO2

35
C13H18BrNO2
C -2.6320 -0.1915 -0.1418
C -1.9041 -1.1738 -1.0701
C -2.5132 -2.5643 -0.9169
C -2.0945 -0.6837 -2.5051
C -0.4120 -1.1455 -0.6967
Br 0.6688 -2.2086 -1.9643
C -0.0707 -1.6152 0.7078
C 1.3803 -1.3526 1.1277
C 1.7319 0.1079 1.0696
C 2.4691 0.6272 0.0044
C 2.7493 1.9855 -0.0768
C 2.2784 2.8183 0.9249
N 2.5659 4.2550 0.8475
O 3.2351 4.6496 -0.0961
O 2.1177 4.9712 1.7314
C 1.5462 2.3393 2.0012
C 1.2789 0.9800 2.0630
H -3.6638 -0.0805 -0.4746
H -2.6563 -0.5381 0.8899
H -2.1642 0.7945 -0.1648
H -2.4735 -2.9100 0.1161
H -1.9971 -3.2899 -1.5446
H -3.5608 -2.5389 -1.2178
H -3.1587 -0.5820 -2.7187
H -1.6658 -1.3772 -3.2250
H -1.6252 0.2912 -2.6495
H -0.0397 -0.1336 -0.8563
H -0.2834 -2.6804 0.8007
H -0.7286 -1.0893 1.4031
H 2.0543 -1.9215 0.4892
H 1.5102 -1.7167 2.1479
H 2.8207 -0.0390 -0.7723
H 3.3171 2.4011 -0.8942
H 1.2056 3.0234 2.7622
H 0.7138 0.5881 2.8988

Harmonic vibrations (cm^-1): 20, 27, 34, 54, 59, 98, 122, 179, 195, 228, 239, 252, 260, 271, 294, 324, 352, 371, 375, 387, 417, 420, 452, 503, 529, 550, 618, 640, 641, 709, 765, 774, 786, 846, 854, 870, 884, 942, 952, 957, 965, 972, 987, 999, 1010, 1036, 1047, 1055, 1115, 1120, 1134, 1168, 1198, 1205, 1211, 1236, 1258, 1283, 1302, 1330, 1342, 1350, 1370, 1386, 1400, 1404, 1406, 1433, 1449, 1476, 1486, 1493, 1495, 1498, 1511, 1516, 1528, 1535, 1584, 1649, 1654, 3030, 3033, 3036, 3045, 3054, 3081, 3098, 3103, 3108, 3110, 3112, 3120, 3121, 3132, 3178, 3186, 3232, 3233
Zero-point energy: 182.8 kcal/mol
Entropy at 298.15 K (vibrations below 60 cm^-1 counted as 60): 565.9 J/(mol K)
Rotational constants (GHz): 0.641, 0.174, 0.165

### NC[C@H]1CCN(F)C(=O)C1, C6H11FN2O

21
C6H11FN2O
N -0.9204 -2.2556 1.4679
C -1.4403 -1.0913 0.7555
C -0.3177 -0.1201 0.4245
C 0.7220 -0.7327 -0.5016
C 1.8314 0.2608 -0.7898
N 1.2494 1.4863 -1.3303
F 2.2951 2.3839 -1.5509
C 0.2071 2.1180 -0.6416
O 0.1431 3.3112 -0.4911
C -0.8748 1.1460 -0.2201
H -0.6521 -1.9962 2.4085
H -1.6358 -2.9634 1.5586
H -2.2222 -0.5550 1.3059
H -1.8877 -1.4391 -0.1784
H 0.1788 0.1596 1.3621
H 0.2421 -1.0261 -1.4388
H 1.1480 -1.6284 -0.0545
H 2.5206 -0.1204 -1.5391
H 2.3959 0.4928 0.1179
H -1.4460 0.8769 -1.1129
H -1.5365 1.6928 0.4483

Harmonic vibrations (cm^-1): 75, 98, 138, 183, 219, 263, 273, 329, 351, 392, 428, 472, 559, 637, 692, 720, 819, 853, 895, 957, 975, 1005, 1014, 1063, 1090, 1117, 1147, 1163, 1181, 1199, 1246, 1292, 1297, 1311, 1330, 1350, 1379, 1412, 1414, 1433, 1473, 1496, 1516, 1532, 1662, 1794, 2987, 2996, 3025, 3040, 3044, 3061, 3120, 3122, 3122, 3506, 3593
Zero-point energy: 111.3 kcal/mol
Entropy at 298.15 K (vibrations below 60 cm^-1 counted as 60): 404.2 J/(mol K)
Rotational constants (GHz): 2.799, 0.796, 0.652